Conformers (calculated, gas phase, atoms numbered as in the SMILES, hydrogens last, from a machine-learned potential, ±0.004 eV)

**OCCc1cc(F)nnc1C(F)(F)F**

| conformer | shape | energy above the lowest (eV) |
| --- | --- | --- |
| 1 | H15-O1-C2-C3 173°; O1-C2-C3-C4 -65°; C2-C3-C4-C5 80°; N9-C10-C11-F12 -6° | 0.000 |
| 2 | H15-O1-C2-C3 -174°; O1-C2-C3-C4 -72°; C2-C3-C4-C5 21°; N9-C10-C11-F12 -114° | 0.045 |
| 3 | H15-O1-C2-C3 -69°; O1-C2-C3-C4 -67°; C2-C3-C4-C5 11°; N9-C10-C11-F12 7° | 0.054 |
| 4 | H15-O1-C2-C3 -73°; O1-C2-C3-C4 -178°; C2-C3-C4-C5 81°; N9-C10-C11-F12 115° | 0.064 |

**OCCc1cc(Nc2ccccn2)cc2ccccc12**

| conformer | shape | energy above the lowest (eV) |
| --- | --- | --- |
| 1 | H21-O1-C2-C3 59°; O1-C2-C3-C4 -62°; C2-C3-C4-C5 98°; C5-C6-N7-C8 175°; C6-N7-C8-C9 -175° | 0.000 |
| 2 | H21-O1-C2-C3 -60°; O1-C2-C3-C4 63°; C2-C3-C4-C5 -99°; C5-C6-N7-C8 -158°; C6-N7-C8-C9 19° | 0.001 |
| 3 | H21-O1-C2-C3 -61°; O1-C2-C3-C4 60°; C2-C3-C4-C5 -98°; C5-C6-N7-C8 39°; C6-N7-C8-C9 6° | 0.008 |
| 4 | H21-O1-C2-C3 179°; O1-C2-C3-C4 178°; C2-C3-C4-C5 99°; C5-C6-N7-C8 -47°; C6-N7-C8-C9 -5° | 0.059 |
| 5 | H21-O1-C2-C3 -67°; O1-C2-C3-C4 -178°; C2-C3-C4-C5 100°; C5-C6-N7-C8 164°; C6-N7-C8-C9 -28° | 0.061 |